Reaction thermochemistry, computed (isolated molecules, 298.15 K, ±0.4 kcal/mol)

| reaction | heat of reaction (kcal/mol) | ΔG (kcal/mol) |
| --- | --- | --- |
| FC=CCBr + ammonia, N → NCC=CF + hydrogen bromide, Br | 5.1 | 5.5 |
| FC=CCBr + hydrogen chloride, Cl → FCC(Cl)CBr | -14.2 | -3.3 |
| FC=CCBr + water, O → OC(CF)CBr | -11.5 | 0.2 |
| FC=CCBr + chlorine, ClCl → FC=CC(Cl)Br + hydrogen chloride, Cl | -25.0 | -24.4 |